Conformers (computed, isolated molecules, atoms numbered as in the SMILES, hydrogens last, from a machine-learned potential, ±0.4 kJ/mol):

CC(=O)ONCc1ccccc1

conformer: shape, ΔE (kJ/mol)
- 1: C1-C2-O4-N5 -176°; C2-O4-N5-C6 110°; O4-N5-C6-C7 -57°; N5-C6-C7-C8 95°; hydrogen bond N5-H···O3 2.00 Å, 0.00
- 2: C1-C2-O4-N5 -176°; C2-O4-N5-C6 108°; O4-N5-C6-C7 -57°; N5-C6-C7-C8 95°; hydrogen bond N5-H···O3 2.01 Å, 0.09
- 3: C1-C2-O4-N5 -179°; C2-O4-N5-C6 91°; O4-N5-C6-C7 -173°; N5-C6-C7-C8 103°; hydrogen bond N5-H···O3 2.09 Å, 2.59
- 4: C1-C2-O4-N5 178°; C2-O4-N5-C6 -91°; O4-N5-C6-C7 -70°; N5-C6-C7-C8 135°; hydrogen bond N5-H···O3 2.08 Å, 4.03
- 5: C1-C2-O4-N5 -175°; C2-O4-N5-C6 125°; O4-N5-C6-C7 -72°; N5-C6-C7-C8 -38°, 12.98

CS(=O)(=O)C[C@@H](C=O)c1ccccc1

- 1: C1-S2-C5-C6 83°; S2-C5-C6-C7 170°; C5-C6-C7-O8 6°; C5-C6-C9-C10 112°, 0.00
- 2: C1-S2-C5-C6 -105°; S2-C5-C6-C7 71°; C5-C6-C7-O8 15°; C5-C6-C9-C10 112°, 2.66
- 3: C1-S2-C5-C6 -84°; S2-C5-C6-C7 82°; C5-C6-C7-O8 8°; C5-C6-C9-C10 -65°, 3.48
- 4: C1-S2-C5-C6 -167°; S2-C5-C6-C7 163°; C5-C6-C7-O8 1°; C5-C6-C9-C10 109°, 6.28

CC(C)CC(=O)OCCC#N

- 1: C1-C2-C4-C5 -175°; C2-C4-C5-O6 61°; C4-C5-O7-C8 178°; C5-O7-C8-C9 -77°; O7-C8-C9-C10 -59°, 0.00
- 2: C1-C2-C4-C5 67°; C2-C4-C5-O6 23°; C4-C5-O7-C8 -177°; C5-O7-C8-C9 77°; O7-C8-C9-C10 59°, 0.52
- 3: C1-C2-C4-C5 170°; C2-C4-C5-O6 -20°; C4-C5-O7-C8 176°; C5-O7-C8-C9 80°; O7-C8-C9-C10 174°, 1.14
- 4: C1-C2-C4-C5 67°; C2-C4-C5-O6 20°; C4-C5-O7-C8 -179°; C5-O7-C8-C9 79°; O7-C8-C9-C10 173°, 1.34
- 5: C1-C2-C4-C5 -179°; C2-C4-C5-O6 -110°; C4-C5-O7-C8 -178°; C5-O7-C8-C9 80°; O7-C8-C9-C10 174°, 2.37

C#CCCOC(=O)OCCO

- 1: C2-C3-C4-O5 176°; C3-C4-O5-C6 81°; C4-O5-C6-O7 1°; O5-C6-O8-C9 -178°; C6-O8-C9-C10 86°, 0.00
- 2: C2-C3-C4-O5 -60°; C3-C4-O5-C6 -79°; C4-O5-C6-O7 -2°; O5-C6-O8-C9 -179°; C6-O8-C9-C10 177°, 0.05
- 3: C2-C3-C4-O5 176°; C3-C4-O5-C6 82°; C4-O5-C6-O7 1°; O5-C6-O8-C9 179°; C6-O8-C9-C10 -86°, 0.22
- 4: C2-C3-C4-O5 60°; C3-C4-O5-C6 80°; C4-O5-C6-O7 0°; O5-C6-O8-C9 176°; C6-O8-C9-C10 74°; hydrogen bond O11-H···O7 1.92 Å, 0.66
- 5: C2-C3-C4-O5 -67°; C3-C4-O5-C6 177°; C4-O5-C6-O7 -1°; O5-C6-O8-C9 176°; C6-O8-C9-C10 72°; hydrogen bond O11-H···O7 1.92 Å, 1.87

C=CC(=O)C(=O)c1ccncc1

- 1: C1-C2-C3-O4 -7°; C2-C3-C5-O6 31°; C3-C5-C7-C8 -170°, 0.00
- 2: C1-C2-C3-O4 -179°; C2-C3-C5-O6 54°; C3-C5-C7-C8 -178°, 0.73
- 3: C1-C2-C3-O4 0°; C2-C3-C5-O6 0°; C3-C5-C7-C8 180°, 2.85
- 4: C1-C2-C3-O4 179°; C2-C3-C5-O6 -1°; C3-C5-C7-C8 -180°, 12.56

CSC[C@@H](Cl)Oc1ccccc1

- 1: C1-S2-C3-C4 80°; S2-C3-C4-Cl5 169°; C3-C4-O6-C7 163°; C4-O6-C7-C8 6°, 0.00
- 2: C1-S2-C3-C4 -78°; S2-C3-C4-Cl5 170°; C3-C4-O6-C7 160°; C4-O6-C7-C8 -167°, 4.56
- 3: C1-S2-C3-C4 -93°; S2-C3-C4-Cl5 71°; C3-C4-O6-C7 163°; C4-O6-C7-C8 -174°, 6.20
- 4: C1-S2-C3-C4 -81°; S2-C3-C4-Cl5 166°; C3-C4-O6-C7 156°; C4-O6-C7-C8 -80°, 8.24
- 5: C1-S2-C3-C4 76°; S2-C3-C4-Cl5 68°; C3-C4-O6-C7 163°; C4-O6-C7-C8 -173°, 8.66